Reaction enthalpies from bond strengths (computed, isolated molecules, 298.15 K, bond dissociation enthalpies in kJ/mol, machine-learned potential, ±2 kJ/mol)

CN(CC(F)(F)F)C(=O)CS + ClCl (chlorine) -> Cl (hydrogen chloride) + CN(CC(F)(F)F)C(=O)C(S)Cl: ΔH -106.7 kJ/mol
  broken: H-C in CN(CC(F)(F)F)C(=O)CS 353.6, Cl-Cl in ClCl (chlorine) 242.0
  formed: H-Cl in Cl (hydrogen chloride) 431.1, C-Cl in CN(CC(F)(F)F)C(=O)C(S)Cl 271.2

CN(CC(N)=O)C(=O)CC(=O)O + [H][H] (hydrogen) -> CN(CC=O)C(=O)CC(=O)O + N (ammonia): ΔH 32.1 kJ/mol
  broken: C-N in CN(CC(N)=O)C(=O)CC(=O)O 422.5, H-H in [H][H] (hydrogen) 435.4
  formed: C-H in CN(CC=O)C(=O)CC(=O)O 377.2, N-H in N (ammonia) 448.6

CN(CC(N)=O)C(=O)CC(C)(C)C + [H][H] (hydrogen) -> C (methane) + CC(C)CC(=O)N(C)CC(N)=O: ΔH -47.1 kJ/mol
  broken: C-C in CN(CC(N)=O)C(=O)CC(C)(C)C 359.9, H-H in [H][H] (hydrogen) 435.4
  formed: C-H in C (methane) 438.0, C-H in CC(C)CC(=O)N(C)CC(N)=O 404.4

CN(CC(N)=O)C(=O)CC1CC1 + N (ammonia) -> CN(CC(N)=O)C(=O)CN + C1CC1 (cyclopropane): ΔH 44.8 kJ/mol
  broken: C-C in CN(CC(N)=O)C(=O)CC1CC1 396.4, N-H in N (ammonia) 448.6
  formed: C-N in CN(CC(N)=O)C(=O)CN 345.5, C-H in C1CC1 (cyclopropane) 454.7

CN(CC(N)=O)C(=O)CCN + Cl (hydrogen chloride) -> CN(CC(N)=O)C(=O)CC(N)Cl + [H][H] (hydrogen): ΔH 41.6 kJ/mol
  broken: C-H in CN(CC(N)=O)C(=O)CCN 387.4, Cl-H in Cl (hydrogen chloride) 431.1
  formed: C-Cl in CN(CC(N)=O)C(=O)CC(N)Cl 341.5, H-H in [H][H] (hydrogen) 435.4